**Electron affinities of radicals (calculated, isolated molecules, 298.15 K, from a machine-learned potential, ±0.5 kcal/mol)**

radical,anion,electron affinity (kcal/mol)
O=C(OCC1CC1)[C](O)Br,O=C(OCC1CC1)[C-](O)Br,38.1
[CH2]C(=O)CC(=O)CC#N,[CH2-]C(=O)CC(=O)CC#N,62.1
NC(=O)[N]c1ccncc1,NC(=O)[N-]c1ccncc1,70.4
CC(=O)CC(=O)[CH]C#N,CC(=O)CC(=O)[CH-]C#N,72.8
[NH]C(=O)Nc1ccncc1,[NH-]C(=O)Nc1ccncc1,75.6
CC(=O)[CH]C(=O)CC#N,CC(=O)[CH-]C(=O)CC#N,78.1